# Calculated reaction enthalpies from bond strengths (isolated molecules, 298.15 K, bond dissociation enthalpies in kcal/mol, ±0.6 kcal/mol)

CC(C)(C)Cc1cccc(C=[N+]=[N-])c1 + hydrogen sulfide, S → CC(C)(C)S + Cc1cccc(C=[N+]=[N-])c1
Broken: C-C in CC(C)(C)Cc1cccc(C=[N+]=[N-])c1 75.3, S-H in hydrogen sulfide, S 90.9
Formed: C-S in CC(C)(C)S 73.0, C-H in Cc1cccc(C=[N+]=[N-])c1 89.7
ΔH = 166.2 - 162.7 = 3.5 kcal/mol

CC(C)Cc1cccc(N=[N+]=[N-])c1 + chloromethane, CCl → methane, C + CC(C)C(Cl)c1cccc(N=[N+]=[N-])c1
Broken: H-C in CC(C)Cc1cccc(N=[N+]=[N-])c1 88.8, C-Cl in chloromethane, CCl 83.6
Formed: H-C in methane, C 104.7, C-Cl in CC(C)C(Cl)c1cccc(N=[N+]=[N-])c1 73.1
ΔH = 172.4 - 177.8 = -5.4 kcal/mol